Calculated effects of one substituent (isolated molecules, 298.15 K, ±3 kJ/mol)

Bond dissociation enthalpy:

substituent,molecule,product,bond dissociation enthalpy (kJ/mol)
benzyl,N#CCCC(=S)OCCc1ccccc1,N#CC[CH]C(=S)OCCc1ccccc1 + [H],372.5
fluoro,N#CCCC(=S)OCF,N#CC[CH]C(=S)OCF + [H],369.0
propynyl,CC#CCOC(=S)CCC#N,CC#CCOC(=S)[CH]CC#N + [H],371.2
dihydroxyboryl,N#CCCC(=S)OCB(O)O,N#CC[CH]C(=S)OCB(O)O + [H],378.5
H,COC(=S)CCC#N,COC(=S)[CH]CC#N + [H],378.0
amino,N#CCCC(=S)OCN,N#CC[CH]C(=S)OCN + [H],370.7

substituent,molecule,product,bond dissociation enthalpy (kJ/mol)
carboxy,CC(=O)OCC(=O)CC(=O)O,CC(=O)OC[C]=O + [CH2]C(=O)O,333.0
trifluoromethoxy,CC(=O)OCC(=O)COC(F)(F)F,CC(=O)OC[C]=O + [CH2]OC(F)(F)F,344.0
dimethylamino,CC(=O)OCC(=O)CN(C)C,CC(=O)OC[C]=O + [CH2]N(C)C,321.6
4-methoxyphenyl,COc1ccc(CC(=O)COC(C)=O)cc1,[CH2]c1ccc(OC)cc1 + CC(=O)OC[C]=O,303.1
acetamido,CC(=O)NCC(=O)COC(C)=O,[CH2]NC(C)=O + CC(=O)OC[C]=O,330.9
tert-butyl,CC(=O)OCC(=O)CC(C)(C)C,CC(=O)OC[C]=O + [CH2]C(C)(C)C,357.6
ethyl,CCCC(=O)COC(C)=O,[CH2]CC + CC(=O)OC[C]=O,356.3
phenyl,CC(=O)OCC(=O)Cc1ccccc1,CC(=O)OC[C]=O + [CH2]c1ccccc1,303.4
cyclopropyl,CC(=O)OCC(=O)CC1CC1,CC(=O)OC[C]=O + [CH2]C1CC1,342.1
bromo,CC(=O)OCC(=O)CBr,CC(=O)OC[C]=O + [CH2]Br,343.6
methoxy,COCC(=O)COC(C)=O,[CH2]OC + CC(=O)OC[C]=O,335.6
cyano,CC(=O)OCC(=O)CC#N,CC(=O)OC[C]=O + [CH2]C#N,315.3
hydroxy,CC(=O)OCC(=O)CO,CC(=O)OC[C]=O + [CH2]O,345.2
formyl,CC(=O)OCC(=O)CC=O,CC(=O)OC[C]=O + [CH2]C=O,319.4
isopropyl,CC(=O)OCC(=O)CC(C)C,CC(=O)OC[C]=O + [CH2]C(C)C,357.5
4-chlorophenyl,CC(=O)OCC(=O)Cc1ccc(Cl)cc1,CC(=O)OC[C]=O + [CH2]c1ccc(Cl)cc1,301.6
aminomethyl,CC(=O)OCC(=O)CCN,CC(=O)OC[C]=O + [CH2]CN,365.4
hydroxymethyl,CC(=O)OCC(=O)CCO,CC(=O)OC[C]=O + [CH2]CO,369.4
trifluoromethyl,CC(=O)OCC(=O)CC(F)(F)F,CC(=O)OC[C]=O + [CH2]C(F)(F)F,352.2
amino,CC(=O)OCC(=O)CN,CC(=O)OC[C]=O + [CH2]N,326.0

Hydrolysis of the C(=O)-O bond with O:

substituent,molecule,product,reaction enthalpy (kJ/mol)
chloro,NC(=O)C(O)C(=O)OCCl,NC(=O)C(O)C(=O)O + OCCl,-16.2
trifluoromethyl,NC(=O)C(O)C(=O)OCC(F)(F)F,NC(=O)C(O)C(=O)O + OCC(F)(F)F,-13.8
aminomethyl,NCCOC(=O)C(O)C(N)=O,NC(=O)C(O)C(=O)O + NCCO,2.4
formyl,NC(=O)C(O)C(=O)OCC=O,NC(=O)C(O)C(=O)O + O=CCO,-11.5
acetyl,CC(=O)COC(=O)C(O)C(N)=O,CC(=O)CO + NC(=O)C(O)C(=O)O,-8.1
tert-butyl,CC(C)(C)COC(=O)C(O)C(N)=O,CC(C)(C)CO + NC(=O)C(O)C(=O)O,7.7
carboxy,NC(=O)C(O)C(=O)OCC(=O)O,NC(=O)C(O)C(=O)O + O=C(O)CO,-6.0
benzyl,NC(=O)C(O)C(=O)OCCc1ccccc1,NC(=O)C(O)C(=O)O + OCCc1ccccc1,2.7
cyclopropyl,NC(=O)C(O)C(=O)OCC1CC1,NC(=O)C(O)C(=O)O + OCC1CC1,2.2
methoxy,COCOC(=O)C(O)C(N)=O,COCO + NC(=O)C(O)C(=O)O,-7.9
vinyl,C=CCOC(=O)C(O)C(N)=O,C=CCO + NC(=O)C(O)C(=O)O,0.2
amino,NCOC(=O)C(O)C(N)=O,NC(=O)C(O)C(=O)O + NCO,2.4
hydroxy,NC(=O)C(O)C(=O)OCO,NC(=O)C(O)C(=O)O + OCO,-4.8
mercapto,NC(=O)C(O)C(=O)OCS,NC(=O)C(O)C(=O)O + OCS,-4.9
fluoro,NC(=O)C(O)C(=O)OCF,NC(=O)C(O)C(=O)O + OCF,-20.5
dimethylamino,CN(C)COC(=O)C(O)C(N)=O,CN(C)CO + NC(=O)C(O)C(=O)O,5.1
acetamido,CC(=O)NCOC(=O)C(O)C(N)=O,CC(=O)NCO + NC(=O)C(O)C(=O)O,0.0
hydroxymethyl,NC(=O)C(O)C(=O)OCCO,NC(=O)C(O)C(=O)O + OCCO,11.5
carbamoyl,NC(=O)COC(=O)C(O)C(N)=O,NC(=O)C(O)C(=O)O + NC(=O)CO,6.7
ethynyl,C#CCOC(=O)C(O)C(N)=O,C#CCO + NC(=O)C(O)C(=O)O,-4.6